Computed isomers (isolated molecules, 298.15 K):

**C9H10N6O2 (±0.7 kcal/mol)**

isomer	enthalpy above the lowest of these (kcal/mol)
O=C(N[C@@H]1CCc2nn[nH]c21)c1cc(O)[nH]n1	0.0
O=C(Nc1ccn[nH]1)N[C@@H]1CCc2nnoc21	18.1

**C7H13NO2 (±0.2 kcal/mol)**

isomer	enthalpy above the lowest of these (kcal/mol)
CC(C)CC(=O)/N=C/CO	0.0
CC(C)CC(=O)/N=C\CO	2.2

**C11H11NO2Si (±0.7 kcal/mol)**

isomer	enthalpy above the lowest of these (kcal/mol)
N#Cc1ccc(CC(=O)C(=O)C[SiH3])cc1	0.0
N#Cc1ccc(CC(=O)/C=C(\O)[SiH3])cc1	3.0